Computed bonds broken and formed (gas phase, 298.15 K, bond dissociation enthalpies in kJ/mol, from a machine-learned potential, ±2 kJ/mol)

CC(=O)NCNCC(C)C + Cl → CC(=O)NCNCC(C)Cl + C
Broken: C-C in CC(=O)NCNCC(C)C 368.1, Cl-H in Cl 431.1
Formed: C-Cl in CC(=O)NCNCC(C)Cl 360.5, C-H in C 438.0
ΔH = 799.2 - 798.5 = 0.7 kJ/mol